Bond dissociation enthalpy by substituent, calculated (isolated molecules, 298.15 K, machine-learned potential, ±0.5 kcal/mol)

substituent: molecule; product; bond dissociation enthalpy (kcal/mol)
amino: NCC(N)CCc1ccccc1; NCC(N)[CH]Cc1ccccc1 + [H]; 100.0
hydroxy: NCC(O)CCc1ccccc1; NCC(O)[CH]Cc1ccccc1 + [H]; 101.1
hydroxymethyl: NCC(CO)CCc1ccccc1; NCC([CH]Cc1ccccc1)CO + [H]; 98.5
tert-butyl: CC(C)(C)C(CN)CCc1ccccc1; CC(C)(C)C([CH]Cc1ccccc1)CN + [H]; 96.0
H: NCCCCc1ccccc1; NCC[CH]Cc1ccccc1 + [H]; 98.6
propargyl: C#CCC(CN)CCc1ccccc1; C#CCC([CH]Cc1ccccc1)CN + [H]; 98.7